**Geometry and vibrations, computed (gas phase, Å, at the energy minimum)**

**CO[C@@H]1C(=O)OC[C@@H]1CCO, C7H12O4**

Vibrational wavenumbers, cm⁻¹: 64, 74, 105, 134, 172, 197, 204, 230, 254, 310, 378, 396, 436, 496, 560, 644, 692, 738, 872, 890, 900, 950, 975, 988, 1060, 1081, 1099, 1125, 1133, 1178, 1192, 1200, 1220, 1229, 1264, 1282, 1285, 1330, 1365, 1377, 1385, 1408, 1426, 1452, 1483, 1488, 1502, 1522, 1527, 1530, 1841, 3018, 3024, 3035, 3043, 3064, 3069, 3084, 3089, 3107, 3136, 3153, 3789
Zero-point energy: 509.9 kJ/mol
Entropy at 298.15 K (vibrations below 60 cm^-1 counted as 60): 435.7 J/(mol K)
Rotational constants (GHz): 1.645, 0.905, 0.669

23
CO[C@@H]1C(=O)OC[C@@H]1CCO
C -0.7540 -0.4484 0.1758
H 1.5974 1.2199 2.3012
H 1.5509 0.8995 -0.7349
H -0.1514 -2.9884 0.1280
H -0.7419 1.3960 1.2122
O 0.0895 -1.1211 -0.7435
H -0.5758 1.5610 -1.8211
O 1.8557 -0.6228 1.5176
H -1.1982 -2.6740 -1.2712
O -2.3278 0.8540 -1.0004
H 1.7508 -0.9985 0.6382
C 1.9562 0.7841 1.3678
H 1.2900 2.3946 0.1437
C -0.3372 1.0126 0.2718
O -3.0212 -1.1875 -0.3984
H -1.4176 2.6619 -0.7054
H 0.5475 -2.9322 -1.5098
C 1.1512 1.3112 0.1939
C -2.1664 -0.3496 -0.4084
C -0.2066 -2.5102 -0.8529
H 3.0024 1.0784 1.2458
C -1.1250 1.6308 -0.8817
H -0.7684 -0.9713 1.1320

**CC(=O)ON[C@@H]1C[C@@H](S(N)(=O)=O)C[C@@H]2SCCCN[C@H]2C1, C12H23N3O4S2**

Vibrational wavenumbers, cm⁻¹: 25, 35, 50, 54, 77, 81, 86, 113, 119, 138, 155, 187, 205, 217, 225, 238, 263, 290, 314, 317, 340, 349, 370, 387, 393, 416, 438, 467, 488, 505, 523, 536, 572, 590, 605, 630, 641, 674, 687, 720, 738, 776, 821, 828, 856, 866, 894, 902, 919, 928, 945, 973, 996, 1010, 1015, 1019, 1056, 1072, 1078, 1087, 1088, 1100, 1115, 1126, 1170, 1175, 1183, 1191, 1199, 1212, 1218, 1249, 1252, 1262, 1264, 1281, 1300, 1311, 1322, 1330, 1341, 1348, 1368, 1384, 1388, 1391, 1402, 1405, 1408, 1413, 1435, 1456, 1484, 1486, 1488, 1495, 1504, 1512, 1517, 1518, 1522, 1592, 1800, 2961, 3011, 3033, 3042, 3048, 3055, 3058, 3061, 3061, 3063, 3069, 3078, 3084, 3090, 3108, 3113, 3120, 3144, 3181, 3424, 3539, 3547, 3652
Zero-point energy: 974.0 kJ/mol
Entropy at 298.15 K (vibrations below 60 cm^-1 counted as 60): 637.9 J/(mol K)
Rotational constants (GHz): 0.388, 0.184, 0.137

44
CC(=O)ON[C@@H]1C[C@@H](S(N)(=O)=O)C[C@@H]2SCCCN[C@H]2C1
C 3.1113 -2.1999 -1.9468
H -2.0813 -1.1566 0.1552
C -0.3338 -0.8240 -1.0987
H 1.6017 -0.9704 -0.2016
C -0.9354 4.0317 0.1306
H -0.9072 -3.8338 2.3948
C -0.9993 -1.2795 0.2148
O 0.6361 -3.2961 0.5135
H 2.5458 -4.1457 -1.4125
H -0.6837 5.0070 0.5495
H -2.3141 -4.0896 1.5095
H -0.9582 -1.0328 2.3471
H -0.8853 4.1249 -0.9630
C 1.0774 -0.2956 -0.8806
O 3.9076 -1.5482 -1.3217
H -0.0066 1.2794 2.3562
C -0.4546 -0.6100 1.4771
H -2.9667 4.5840 0.4821
H -0.9403 1.6277 -0.4757
H 1.3728 1.8018 -1.1816
C 3.1579 -3.6748 -2.1819
H -3.4930 3.2076 2.3046
H 1.9518 1.2348 0.3819
H -0.2910 -1.6585 -1.7973
C -2.4926 3.0409 1.9053
N -1.5461 -3.4644 1.7060
H 0.9696 3.3913 0.4275
O -1.4681 -3.6531 -0.7665
H 2.7403 -3.9259 -3.1523
S -2.3547 1.2349 1.9351
H -1.7754 3.4697 2.6039
C 1.1351 1.1437 -0.3395
C -0.6130 0.9132 1.5261
C -0.1530 1.6877 0.2795
S -0.7636 -3.0481 0.3202
H 2.7242 0.0658 -1.9869
H -0.9504 -0.0650 -1.5770
O 2.0076 -1.6610 -2.5261
H -2.8053 2.9869 -0.2091
N 1.7828 -0.2825 -2.1729
C -2.3699 3.6703 0.5202
N 0.0362 3.0872 0.6649
H 0.6027 -0.8525 1.5808
H 4.1814 -4.0227 -2.0946

**CC(=O)ON[C@@H]1C[C@@H](S(N)(=O)=O)C[C@H]2SCCCN[C@@H]2C1, C12H23N3O4S2**

Vibrational wavenumbers, cm⁻¹: 30, 46, 53, 57, 70, 79, 93, 115, 122, 136, 167, 183, 200, 212, 242, 250, 276, 285, 299, 320, 334, 351, 357, 379, 410, 419, 445, 479, 488, 496, 520, 531, 544, 586, 610, 626, 673, 677, 684, 746, 759, 827, 828, 839, 858, 876, 886, 898, 908, 916, 940, 964, 982, 1014, 1023, 1041, 1057, 1067, 1070, 1083, 1094, 1102, 1109, 1116, 1133, 1157, 1178, 1193, 1205, 1222, 1231, 1248, 1252, 1272, 1279, 1289, 1300, 1315, 1325, 1331, 1342, 1363, 1373, 1381, 1383, 1388, 1396, 1399, 1405, 1415, 1420, 1465, 1480, 1484, 1489, 1492, 1497, 1501, 1508, 1513, 1524, 1592, 1780, 3004, 3016, 3018, 3030, 3033, 3036, 3042, 3045, 3061, 3062, 3065, 3072, 3073, 3101, 3108, 3111, 3116, 3147, 3179, 3410, 3509, 3532, 3623
Zero-point energy: 973.5 kJ/mol
Entropy at 298.15 K (vibrations below 60 cm^-1 counted as 60): 637.1 J/(mol K)
Rotational constants (GHz): 0.419, 0.170, 0.133

44
CC(=O)ON[C@@H]1C[C@@H](S(N)(=O)=O)C[C@H]2SCCCN[C@@H]2C1
H 1.9269 1.5529 -0.6538
H 0.9044 -2.2728 1.0713
H -0.1432 1.4704 -5.3424
C 1.0298 -0.1577 1.2706
C -1.1757 -0.7411 3.8573
C 0.8337 1.5375 -0.6392
H -0.4271 -1.8199 5.5500
H -1.2677 1.2581 -4.0094
S 1.0042 1.3132 -3.3110
C -0.4681 -0.5894 -4.8019
H -1.5718 -0.8532 1.6685
H -0.9009 -2.5199 -3.9949
O -0.5567 -1.6739 3.1148
H -0.7021 1.0921 0.8370
C -0.2878 -1.4682 -0.5243
C 0.3260 0.6376 -1.7677
H -1.3320 -0.7054 -5.4629
O 0.0231 3.6306 1.3935
H 1.3864 -1.4381 -3.3702
O 2.2426 2.6294 1.8914
H 1.6793 -0.9458 -1.2430
H 1.1437 -0.1325 2.3531
C 0.2433 -1.4206 0.9088
H -0.7595 0.7575 -1.8451
C 0.6440 -0.8657 -1.5845
H 0.4952 2.5524 -0.8446
H -1.4540 -1.2107 -2.9792
C -0.3397 0.8829 -4.4458
C 0.3902 1.1339 0.7732
N -0.9496 -1.6614 1.7273
H 0.4099 -0.9010 -5.3741
H 2.0374 -0.2279 0.8597
C -0.7310 -0.8126 5.2840
H 0.1239 -0.1476 5.4014
H -1.5349 -0.4688 5.9267
H -0.4862 -2.5061 -0.7824
O -1.9677 0.0517 3.4044
H -1.2537 -0.9508 -0.5552
S 0.8179 2.5215 1.8214
H 0.9729 2.4080 4.0055
N 0.5836 -1.6667 -2.7992
C -0.6254 -1.5348 -3.6139
N 0.3422 2.0185 3.3174
H -0.6259 2.2445 3.5077